Calculated effects of one substituent (isolated molecules, 298.15 K, from a machine-learned potential, ±0.02 eV):

Bond dissociation enthalpy

substituent     molecule         product                     bond dissociation enthalpy (eV)
difluoromethyl  FC(F)CCCC(F)F    [CH2]C(F)F + [CH2]CC(F)F    3.970
2-hydroxyethyl  OCCCCCC(F)F      [CH2]CCCO + [CH2]C(F)F      3.992
chloromethyl    FC(F)CCCCCl      [CH2]C(F)F + [CH2]CCCl      3.992
chloro          FC(F)CCCCl       [CH2]C(F)F + [CH2]CCl       3.973
2-thienyl       FC(F)CCCc1cccs1  [CH2]C(F)F + [CH2]Cc1cccs1  4.021
amino           NCCCC(F)F        [CH2]CN + [CH2]C(F)F        4.005
H               CCCC(F)F         [CH2]C + [CH2]C(F)F         3.968

substituent      molecule            product                       bond dissociation enthalpy (eV)
trifluoromethyl  O=C(NCF)NCC(F)(F)F  [NH]C(=O)NCC(F)(F)F + [CH2]F  4.232
methoxycarbonyl  COC(=O)CNC(=O)NCF   COC(=O)CNC([NH])=O + [CH2]F   4.222
acetyl           CC(=O)CNC(=O)NCF    CC(=O)CNC([NH])=O + [CH2]F    4.228
mercapto         O=C(NCF)NCS         [NH]C(=O)NCS + [CH2]F         4.223
acetoxy          CC(=O)OCNC(=O)NCF   CC(=O)OCNC([NH])=O + [CH2]F   4.257
isopropyl        CC(C)CNC(=O)NCF     CC(C)CNC([NH])=O + [CH2]F     4.169
fluoro           O=C(NCF)NCF         [NH]C(=O)NCF + [CH2]F         4.247
methoxy          COCNC(=O)NCF        COCNC([NH])=O + [CH2]F        4.255

Deprotonation enthalpy

substituent     molecule              product                  deprotonation enthalpy (eV)
ethyl           CCNC(=O)NC(C)C        CCNC(=O)[N-]C(C)C        15.604
cyanomethyl     CC(C)NC(=O)NCC#N      CC(C)[N-]C(=O)NCC#N      15.113
tert-butyl      CC(C)NC(=O)NC(C)(C)C  CC(C)[N-]C(=O)NC(C)(C)C  15.554
allyl           C=CCNC(=O)NC(C)C      C=CCNC(=O)[N-]C(C)C      15.509
methylsulfinyl  CC(C)NC(=O)NS(C)=O    CC(C)[N-]C(=O)NS(C)=O    15.037
dihydroxyboryl  CC(C)NC(=O)NB(O)O     CC(C)[N-]C(=O)NB(O)O     15.045
H               CC(C)NC(N)=O          CC(C)[N-]C(N)=O          15.616
cyclopropyl     CC(C)NC(=O)NC1CC1     CC(C)[N-]C(=O)NC1CC1     15.633